Reaction enthalpies from bond strengths, computed (isolated molecules, 298.15 K, bond dissociation enthalpies in kJ/mol, from a machine-learned potential, ±2 kJ/mol)

NCC1CCN(C(=O)O)C1 + chloromethane, CCl → methane, C + NCC1CCN(C(=O)O)C1Cl: ΔH -38.4 kJ/mol
  broken: H-C in NCC1CCN(C(=O)O)C1 387.0, C-Cl in chloromethane, CCl 349.7
  formed: H-C in methane, C 438.0, C-Cl in NCC1CCN(C(=O)O)C1Cl 337.1

NCC1CCN(C2CC2)C1 + chlorine, ClCl → NCC1CCN(C2(Cl)CC2)C1 + hydrogen chloride, Cl: ΔH -141.0 kJ/mol
  broken: C-H in NCC1CCN(C2CC2)C1 415.4, Cl-Cl in chlorine, ClCl 242.0
  formed: C-Cl in NCC1CCN(C2(Cl)CC2)C1 367.3, H-Cl in hydrogen chloride, Cl 431.1